Calculated effects of one substituent (isolated molecules, 298.15 K, machine-learned potential, ±0.6 kcal/mol)

Bond dissociation enthalpy:

substituent	molecule	product	bond dissociation enthalpy (kcal/mol)
mercapto	O=C(NC(S)CO)c1ccccc1	O=[C]c1ccccc1 + [NH]C(S)CO	94.0
fluoro	O=C(NC(F)CO)c1ccccc1	O=[C]c1ccccc1 + [NH]C(F)CO	95.0
ethynyl	C#CC(CO)NC(=O)c1ccccc1	C#CC([NH])CO + O=[C]c1ccccc1	96.1
phenyl	O=C(NC(CO)c1ccccc1)c1ccccc1	O=[C]c1ccccc1 + [NH]C(CO)c1ccccc1	96.2
methyl	CC(CO)NC(=O)c1ccccc1	CC([NH])CO + O=[C]c1ccccc1	96.3
tert-butyl	CC(C)(C)C(CO)NC(=O)c1ccccc1	CC(C)(C)C([NH])CO + O=[C]c1ccccc1	96.3
H	O=C(NCCO)c1ccccc1	O=[C]c1ccccc1 + [NH]CCO	96.4
cyano	N#CC(CO)NC(=O)c1ccccc1	N#CC([NH])CO + O=[C]c1ccccc1	96.5
methylthio	CSC(CO)NC(=O)c1ccccc1	CSC([NH])CO + O=[C]c1ccccc1	96.7
ethyl	CCC(CO)NC(=O)c1ccccc1	CCC([NH])CO + O=[C]c1ccccc1	96.8
dimethylamino	CN(C)C(CO)NC(=O)c1ccccc1	CN(C)C([NH])CO + O=[C]c1ccccc1	96.9
vinyl	C=CC(CO)NC(=O)c1ccccc1	C=CC([NH])CO + O=[C]c1ccccc1	97.0
chloro	O=C(NC(Cl)CO)c1ccccc1	O=[C]c1ccccc1 + [NH]C(Cl)CO	97.1
trifluoromethyl	O=C(NC(CO)C(F)(F)F)c1ccccc1	O=[C]c1ccccc1 + [NH]C(CO)C(F)(F)F	97.1
bromo	O=C(NC(Br)CO)c1ccccc1	O=[C]c1ccccc1 + [NH]C(Br)CO	97.2
cyclopropyl	O=C(NC(CO)C1CC1)c1ccccc1	O=[C]c1ccccc1 + [NH]C(CO)C1CC1	97.3
nitro	O=C(NC(CO)[N+](=O)[O-])c1ccccc1	O=[C]c1ccccc1 + [NH]C(CO)[N+](=O)[O-]	97.4
isopropyl	CC(C)C(CO)NC(=O)c1ccccc1	CC(C)C([NH])CO + O=[C]c1ccccc1	97.5
amino	NC(CO)NC(=O)c1ccccc1	[NH]C(N)CO + O=[C]c1ccccc1	97.6
methoxycarbonyl	COC(=O)C(CO)NC(=O)c1ccccc1	COC(=O)C([NH])CO + O=[C]c1ccccc1	97.7
hydroxymethyl	O=C(NC(CO)CO)c1ccccc1	O=[C]c1ccccc1 + [NH]C(CO)CO	98.1
acetyl	CC(=O)C(CO)NC(=O)c1ccccc1	CC(=O)C([NH])CO + O=[C]c1ccccc1	98.4
methoxy	COC(CO)NC(=O)c1ccccc1	COC([NH])CO + O=[C]c1ccccc1	98.6
formyl	O=CC(CO)NC(=O)c1ccccc1	[NH]C(C=O)CO + O=[C]c1ccccc1	98.9
aminomethyl	NCC(CO)NC(=O)c1ccccc1	[NH]C(CN)CO + O=[C]c1ccccc1	99.1
acetoxy	CC(=O)OC(CO)NC(=O)c1ccccc1	CC(=O)OC([NH])CO + O=[C]c1ccccc1	99.1
methylsulfonyl	CS(=O)(=O)C(CO)NC(=O)c1ccccc1	CS(=O)(=O)C([NH])CO + O=[C]c1ccccc1	99.2
hydroxy	O=C(NC(O)CO)c1ccccc1	O=[C]c1ccccc1 + [NH]C(O)CO	100.0
acetamido	CC(=O)NC(CO)NC(=O)c1ccccc1	CC(=O)NC([NH])CO + O=[C]c1ccccc1	100.5
carboxy	O=C(NC(CO)C(=O)O)c1ccccc1	O=[C]c1ccccc1 + [NH]C(CO)C(=O)O	100.7
carbamoyl	NC(=O)C(CO)NC(=O)c1ccccc1	[NH]C(CO)C(N)=O + O=[C]c1ccccc1	100.7

substituent	molecule	product	bond dissociation enthalpy (kcal/mol)
vinyl	C=Cc1cccc(C(=O)NCc2ccccc2)c1	C=Cc1[c]ccc(C(=O)NCc2ccccc2)c1 + [H]	112.4
methyl	Cc1cccc(C(=O)NCc2ccccc2)c1	Cc1[c]ccc(C(=O)NCc2ccccc2)c1 + [H]	112.7
ethyl	CCc1cccc(C(=O)NCc2ccccc2)c1	CCc1[c]ccc(C(=O)NCc2ccccc2)c1 + [H]	112.7
aminomethyl	NCc1cccc(C(=O)NCc2ccccc2)c1	NCc1[c]ccc(C(=O)NCc2ccccc2)c1 + [H]	112.7
hydroxymethyl	O=C(NCc1ccccc1)c1cccc(CO)c1	O=C(NCc1ccccc1)c1cc[c]c(CO)c1 + [H]	112.7
H	O=C(NCc1ccccc1)c1ccccc1	O=C(NCc1ccccc1)c1cc[c]cc1 + [H]	112.8
methylthio	CSc1cccc(C(=O)NCc2ccccc2)c1	CSc1[c]ccc(C(=O)NCc2ccccc2)c1 + [H]	112.8
formyl	O=Cc1cccc(C(=O)NCc2ccccc2)c1	O=Cc1[c]ccc(C(=O)NCc2ccccc2)c1 + [H]	113.2
amino	Nc1cccc(C(=O)NCc2ccccc2)c1	Nc1[c]ccc(C(=O)NCc2ccccc2)c1 + [H]	113.4
methoxy	COc1cccc(C(=O)NCc2ccccc2)c1	COc1[c]ccc(C(=O)NCc2ccccc2)c1 + [H]	113.5
mercapto	O=C(NCc1ccccc1)c1cccc(S)c1	O=C(NCc1ccccc1)c1cc[c]c(S)c1 + [H]	113.5
hydroxy	O=C(NCc1ccccc1)c1cccc(O)c1	O=C(NCc1ccccc1)c1cc[c]c(O)c1 + [H]	114.1
ethynyl	C#Cc1cccc(C(=O)NCc2ccccc2)c1	C#Cc1[c]ccc(C(=O)NCc2ccccc2)c1 + [H]	114.2
bromo	O=C(NCc1ccccc1)c1cccc(Br)c1	O=C(NCc1ccccc1)c1cc[c]c(Br)c1 + [H]	114.2
chloro	O=C(NCc1ccccc1)c1cccc(Cl)c1	O=C(NCc1ccccc1)c1cc[c]c(Cl)c1 + [H]	114.6
cyano	N#Cc1cccc(C(=O)NCc2ccccc2)c1	N#Cc1[c]ccc(C(=O)NCc2ccccc2)c1 + [H]	114.7
fluoro	O=C(NCc1ccccc1)c1cccc(F)c1	O=C(NCc1ccccc1)c1cc[c]c(F)c1 + [H]	115.4

Deprotonation enthalpy:

substituent	molecule	product	deprotonation enthalpy (kcal/mol)
nitro	O=C(C[N+](=O)[O-])C(O)CCO	O=C([CH-][N+](=O)[O-])C(O)CCO	321.2
formyl	O=CCC(=O)C(O)CCO	O=C[CH-]C(=O)C(O)CCO	324.6
chloromethyl	O=C(CCCl)C(O)CCO	O=C([CH-]CCl)C(O)CCO	337.5
methoxymethyl	COCCC(=O)C(O)CCO	COC[CH-]C(=O)C(O)CCO	343.3
4-aminophenyl	Nc1ccc(CC(=O)C(O)CCO)cc1	Nc1ccc([CH-]C(=O)C(O)CCO)cc1	343.9
H	CC(=O)C(O)CCO	[CH2-]C(=O)C(O)CCO	357.6